Calculated positions (Å), a relaxed molecule. Atoms in no particular order

atom,x (Å),y (Å),z (Å)
H1,0.387,-1.481,-2.632
N2,2.989,1.881,0.811
C3,1.871,-0.204,1.350
H4,-2.454,0.104,-3.917
C5,-0.549,-0.319,1.411
S6,-1.152,-2.396,-1.121
H7,-1.551,1.503,0.877
O8,-1.244,1.141,-2.299
S9,-2.611,-1.488,-0.049
H10,2.894,2.675,0.199
H11,2.831,-0.686,1.479
C12,1.818,1.140,0.974
C13,-1.799,-1.122,1.554
H14,0.338,-0.478,-1.155
C15,0.698,-0.919,1.565
C16,-1.171,-0.027,-2.574
O17,-1.895,-0.596,-3.555
C18,-0.594,1.025,1.038
H19,-2.572,-0.581,2.104
H20,-1.610,-2.066,2.060
H21,3.799,1.333,0.573
C22,-0.259,-1.008,-1.890
C23,0.568,1.747,0.826
H24,0.757,-1.963,1.843
H25,0.510,2.785,0.526

Bonds of each atom but hydrogen, with their lengths:
N2: H10 1.007, C12 1.395, H21 1.007
C3: H11 1.082, C12 1.397, C15 1.390
C5: C13 1.493, C15 1.392, C18 1.396
S6: S9 2.025, C22 1.821
O8: C16 1.202
S9: S6 2.025, C13 1.834
C12: N2 1.395, C3 1.397, C23 1.397
C13: C5 1.493, S9 1.834, H19 1.092, H20 1.088
C15: C3 1.390, C5 1.392, H24 1.082
C16: O8 1.202, O17 1.345, C22 1.504
O17: H4 0.966, C16 1.345
C18: C5 1.396, H7 1.082, C23 1.384
C22: H1 1.092, S6 1.821, H14 1.085, C16 1.504
C23: C12 1.397, C18 1.384, H25 1.082

Double bond: O8=C16
Aromatic bonds: C3:C12, C3:C15, C5:C15, C5:C18, C12:C23, C18:C23

SMILES: Nc1ccc(CSSCC(=O)O)cc1

Atoms in the order of the SMILES: N2, C12, C3, C15, C5, C13, S9, S6, C22, C16, O8, O17, C18, C23